Computed positions (Å), relaxed molecules. Atoms in the order of the SMILES, hydrogens last

CO/C(C[N+](=O)[O-])=N\CN:

Double bonds: C3=N8, N5=O6

C3=N8 Z: O2 and C9 on the same side

19
CO/C(C[N+](=O)[O-])=N\CN
C 1.707 -1.569 0.246
O 1.083 -0.437 -0.356
C 0.004 0.135 0.229
C -0.483 -0.368 1.554
N -1.108 -1.731 1.462
O -1.239 -2.337 2.512
O -1.456 -2.127 0.362
N -0.587 1.124 -0.293
C -0.076 1.609 -1.575
N -0.808 2.738 -2.091
H 2.036 -1.351 1.261
H 1.045 -2.433 0.238
H 2.575 -1.780 -0.367
H -1.272 0.295 1.896
H 0.285 -0.450 2.316
H 0.973 1.890 -1.466
H -0.118 0.799 -2.304
H -0.777 3.500 -1.428
H -1.783 2.491 -2.198

CC(=O)CC=C=CCF:

Double bonds: C2=O3, C5=C6, C6=C7

18
CC(=O)CC=C=CCF
C 1.493 -1.568 2.521
C 1.380 -0.376 1.606
O 1.558 0.756 1.996
C 1.046 -0.683 0.157
C 0.788 0.551 -0.653
C -0.256 0.696 -1.425
C -1.313 0.853 -2.181
C -2.577 1.462 -1.668
F -3.616 0.540 -1.761
H 0.515 -2.040 2.622
H 1.850 -1.253 3.496
H 2.168 -2.309 2.095
H 1.897 -1.239 -0.249
H 0.192 -1.362 0.120
H 1.508 1.357 -0.573
H -1.293 0.542 -3.219
H -2.474 1.750 -0.624
H -2.868 2.327 -2.262

C#CCCOC(=S)Cc1ccc(C#N)cc1:

Double bond: C6=S7
Triple bonds: C1#C2, C13#N14
Aromatic bonds: C9:C10, C9:C16, C10:C11, C11:C12, C12:C15, C15:C16

27
C#CCCOC(=S)Cc1ccc(C#N)cc1
C 1.990 -2.584 0.133
C 2.348 -1.835 1.005
C 2.777 -0.899 2.043
C 2.413 0.535 1.710
O 0.983 0.596 1.671
C 0.409 1.734 1.289
S 1.181 3.121 0.931
C -1.083 1.533 1.184
C -1.411 0.776 -0.080
C -1.801 1.468 -1.226
C -2.075 0.788 -2.404
C -1.955 -0.602 -2.441
C -2.239 -1.315 -3.653
N -2.468 -1.894 -4.629
C -1.558 -1.303 -1.300
C -1.288 -0.612 -0.129
H 1.687 -3.249 -0.639
H 2.330 -1.175 2.997
H 3.860 -0.956 2.162
H 2.806 0.841 0.742
H 2.778 1.226 2.470
H -1.566 2.505 1.182
H -1.416 0.966 2.054
H -1.885 2.546 -1.196
H -2.379 1.323 -3.291
H -1.467 -2.379 -1.337
H -0.964 -1.153 0.749

C=CC/C=C\[C@H]1C[C@H]1CCO:

Double bonds: C1=C2, C4=C5

C4=C5 Z: C3 and C6 on the same side

27
C=CC/C=C\[C@H]1C[C@H]1CCO
C 3.579 1.481 0.505
C 3.382 0.821 -0.634
C 2.043 0.584 -1.283
C 0.918 1.372 -0.685
C 0.014 0.913 0.186
C -0.026 -0.449 0.752
C -0.658 -0.660 2.109
C -1.340 -1.202 0.894
C -2.637 -0.613 0.399
C -2.763 -0.670 -1.115
O -2.714 -1.999 -1.616
H 4.572 1.601 0.912
H 2.754 1.911 1.056
H 4.235 0.400 -1.155
H 2.128 0.833 -2.344
H 1.825 -0.485 -1.251
H 0.855 2.413 -0.981
H -0.750 1.600 0.533
H 0.838 -1.065 0.546
H -0.179 -1.344 2.792
H -1.102 0.212 2.573
H -1.256 -2.273 0.762
H -2.725 0.428 0.717
H -3.471 -1.157 0.848
H -1.980 -0.059 -1.573
H -3.727 -0.273 -1.426
H -1.815 -2.316 -1.521

CN(C)CC(=O)/C=C/B(O)O:

Double bonds: C5=O6, C7=C8

C7=C8 E: C5 and B9 on opposite sides

23
CN(C)CC(=O)/C=C/B(O)O
C -1.959 -0.403 1.312
N -0.643 0.095 1.678
C -0.650 0.583 3.046
C 0.353 -0.947 1.515
C 0.556 -1.304 0.055
O 0.573 -2.461 -0.312
C 0.758 -0.165 -0.884
C 0.849 -0.358 -2.208
B 1.076 0.810 -3.213
O 1.195 2.078 -2.719
O 1.147 0.493 -4.540
H -2.275 -1.243 1.947
H -2.688 0.400 1.408
H -1.957 -0.739 0.276
H -1.393 1.372 3.146
H 0.327 0.995 3.294
H -0.888 -0.210 3.771
H 0.106 -1.868 2.061
H 1.309 -0.571 1.892
H 0.816 0.826 -0.452
H 0.760 -1.377 -2.568
H 1.338 2.761 -3.374
H 1.290 1.232 -5.133

CN(C(=O)O)[Si](C)(C)C:

Double bond: C3=O4

22
CN(C(=O)O)[Si](C)(C)C
C -1.343 -1.695 0.554
N -0.952 -0.394 0.014
C -1.905 0.389 -0.545
O -1.702 1.489 -1.024
O -3.139 -0.169 -0.528
Si 0.697 0.266 0.009
C 0.755 1.834 1.004
C 1.773 -1.026 0.818
C 1.272 0.535 -1.737
H -0.474 -2.172 0.992
H -1.739 -2.340 -0.227
H -2.105 -1.584 1.324
H -3.709 0.481 -0.951
H 1.773 2.230 1.031
H 0.439 1.655 2.032
H 0.102 2.587 0.568
H 1.755 -1.977 0.284
H 1.498 -1.209 1.857
H 2.805 -0.668 0.811
H 2.296 0.915 -1.740
H 1.264 -0.398 -2.301
H 0.636 1.255 -2.248

C=CC[C@H](Cl)CCC(=O)OC:

Double bonds: C1=C2, C8=O9

C4 [C@H]: H17, Cl5, C6 anticlockwise seen from C3

24
C=CC[C@H](Cl)CCC(=O)OC
C -4.616 -0.796 0.007
C -3.638 -0.498 -0.847
C -2.225 -0.961 -0.685
C -1.228 0.174 -0.498
Cl -1.209 1.200 -1.982
C 0.171 -0.333 -0.209
C 1.168 0.778 0.061
C 2.512 0.244 0.474
O 2.799 -0.921 0.587
O 3.374 1.245 0.712
C 4.680 0.820 1.118
H -4.434 -1.412 0.878
H -5.623 -0.436 -0.144
H -3.850 0.119 -1.712
H -1.912 -1.544 -1.555
H -2.153 -1.611 0.189
H -1.566 0.840 0.296
H 0.114 -0.988 0.663
H 0.511 -0.950 -1.042
H 0.814 1.439 0.856
H 1.307 1.408 -0.816
H 4.621 0.239 2.034
H 5.138 0.213 0.341
H 5.247 1.731 1.275

O=[N+]([O-])[C@H]1C=C(C(F)F)C1:

Double bonds: O1=N2, C5=C6

15
O=[N+]([O-])[C@H]1C=C(C(F)F)C1
O 1.134 -2.882 -1.123
N 1.268 -1.669 -1.130
O 1.678 -1.002 -2.066
C 0.867 -0.954 0.118
C 0.987 0.542 0.094
C -0.327 0.718 0.277
C -1.178 1.915 0.475
F -1.731 1.883 1.717
F -2.205 1.899 -0.413
C -0.675 -0.756 0.245
H 1.334 -1.492 0.937
H 1.836 1.199 -0.003
H -0.637 2.854 0.364
H -1.228 -1.079 -0.634
H -1.123 -1.175 1.142